# Computed tautomeric equilibria (gas phase, 298.15 K, ±0.016 eV)

tautomer A: tautomer B, ΔH (A to B) (eV), ΔG (A to B) (eV)
O=C1C=NC=CC1: 3-hydroxypyridine (Oc1cccnc1), -0.917, -0.880
O=C1CC=CN=C1Br: Oc1cccnc1Br, -1.023, -0.981
O=C1CC=CN=C1Cl: Oc1cccnc1Cl, -1.020, -0.977